Computed bond strengths (isolated molecules, 298.15 K, ±1.8 kJ/mol)

Cc1cc(O)no1:

bond	radicals formed	bond dissociation enthalpy (kJ/mol)
C-H	[CH2]c1cc(O)no1 + hydrogen atom, [H]	378.1
O-H	Cc1cc([O])no1 + hydrogen atom, [H]	386.1
C-C	methyl radical, [CH3] + Oc1c[c]on1	471.4
C-O	Cc1c[c]no1 + hydroxyl radical, [OH]	490.0
C-H	Cc1[c]c(O)no1 + hydrogen atom, [H]	511.4

Clc1cc(Br)no1:

bond	radicals formed	bond dissociation enthalpy (kJ/mol)
C-Br	Clc1c[c]no1 + bromine atom, [Br]	345.8
C-Cl	chlorine atom, [Cl] + Brc1c[c]on1	414.9
C-H	Clc1[c]c(Br)no1 + hydrogen atom, [H]	517.4